# Calculated deprotonation enthalpies (isolated molecules, 298.15 K, machine-learned potential, ±0.5 kcal/mol)

## C=CCc1cc(NC(C)=O)[nH]n1

{"ion_formed": "C=CCc1cc([N-]C(C)=O)[nH]n1", "atom": "N", "deprotonation_enthalpy_kcal_per_mol": 338.0}
{"ion_formed": "C=CCc1cc(NC(C)=O)[n-]n1", "atom": "N", "deprotonation_enthalpy_kcal_per_mol": 344.5}
{"ion_formed": "C=CCc1cc(NC([CH2-])=O)[nH]n1", "atom": "C", "deprotonation_enthalpy_kcal_per_mol": 359.1}

## NCCOc1cccc(N)c1

{"ion_formed": "[NH-]c1cccc(OCCN)c1", "atom": "N", "deprotonation_enthalpy_kcal_per_mol": 365.1}
{"ion_formed": "[NH-]CCOc1cccc(N)c1", "atom": "N", "deprotonation_enthalpy_kcal_per_mol": 390.7}

## CSC(C)CC#N

{"ion_formed": "CSC(C)[CH-]C#N", "atom": "C", "deprotonation_enthalpy_kcal_per_mol": 363.5}

## O=C(O)c1ccc(Cl)cc1

{"ion_formed": "O=C([O-])c1ccc(Cl)cc1", "atom": "O", "deprotonation_enthalpy_kcal_per_mol": 335.7}

## CC(=O)CC(C)N=O

{"ion_formed": "CC(=O)[CH-]C(C)N=O", "atom": "C", "deprotonation_enthalpy_kcal_per_mol": 354.5}
{"ion_formed": "[CH2-]C(=O)CC(C)N=O", "atom": "C", "deprotonation_enthalpy_kcal_per_mol": 358.7}

## COC=CCC#N

{"ion_formed": "COC=C[CH-]C#N", "atom": "C", "deprotonation_enthalpy_kcal_per_mol": 358.6}

## Oc1ccoc1Cl

{"ion_formed": "[O-]c1ccoc1Cl", "atom": "O", "deprotonation_enthalpy_kcal_per_mol": 347.6}